# Torsional profiles (calculated, isolated molecules, the rest relaxed at each angle, atoms numbered as in the SMILES, hydrogens last, ±0.1 kcal/mol)

## C/C(=N/O)c1cccs1

C1-C2-C5-C6 angle (degrees),relative energy (kcal/mol)
0,0.0
30,1.8
60,4.2
90,5.1
120,3.9
150,2.0
180,1.2
210,2.0
240,3.9
270,5.1
300,4.2
330,1.8

## ClC[C@@H]1C=CC2=CC=C[C@@H]21

Cl1-C2-C3-C4 angle (degrees),relative energy (kcal/mol)
0,6.2
30,3.9
60,1.9
90,5.5
120,9.1
150,5.3
180,0.5
210,1.6
240,4.0
270,1.7
300,0.0
330,3.1